Geometry and vibrations (calculated, gas phase, Å, at the energy minimum)

COC(=O)c1cnsc1B(O)O, C5H6BNO4S

18
COC(=O)c1cnsc1B(O)O C5H6BNO4S
H -2.373 -0.208 -1.539
O 2.015 1.185 1.496
H 0.951 -3.169 -1.062
C -1.836 0.588 -1.047
H 1.830 0.274 1.204
H -0.002 -3.463 0.404
C 0.030 -0.890 -0.149
N -2.303 1.818 -1.110
H 1.913 3.574 1.896
B 1.071 2.040 1.069
S -1.291 2.809 -0.280
O 1.060 -1.095 0.462
O -0.640 -1.867 -0.761
O 1.138 3.367 1.369
C -0.050 -3.170 -0.640
H -0.703 -3.831 -1.197
C -0.179 1.622 0.201
C -0.631 0.414 -0.316

Vibrational wavenumbers, cm⁻¹: 44, 92, 108, 148, 160, 168, 182, 234, 310, 325, 364, 413, 482, 507, 571, 584, 608, 692, 730, 800, 801, 827, 855, 927, 932, 1023, 1030, 1077, 1174, 1186, 1205, 1235, 1293, 1358, 1372, 1447, 1475, 1482, 1498, 1507, 1560, 1743, 3072, 3158, 3189, 3225, 3559, 3862
Zero-point energy: 78.0 kcal/mol
Entropy at 298.15 K (vibrations below 60 cm^-1 counted as 60): 442.0 J/(mol K)
Rotational constants (GHz): 1.199, 0.663, 0.428

COC[C@](O)(C#N)c1ccncc1, C9H10N2O2

23
COC[C@](O)(C#N)c1ccncc1 C9H10N2O2
C -0.468 -1.084 0.062
C 0.793 -0.288 0.325
C -0.789 -1.521 -1.218
C -1.370 -1.329 1.089
C 0.556 1.171 -0.072
H -3.270 -2.207 1.566
C -2.000 -2.173 -1.414
H -0.340 1.522 0.452
H 0.710 3.692 0.600
H 1.466 3.455 -0.995
H -0.109 -1.379 -2.047
O 1.692 1.887 0.337
H 2.481 3.744 0.435
C 1.572 3.271 0.076
H 1.740 0.357 1.856
N -2.881 -2.413 -0.440
N 2.773 -1.234 -1.144
C -2.552 -1.997 0.784
O 1.111 -0.355 1.691
H -1.152 -1.021 2.099
C 1.913 -0.825 -0.489
H -2.273 -2.524 -2.401
H 0.396 1.251 -1.152

Vibrational wavenumbers, cm⁻¹: 31, 64, 79, 112, 122, 168, 218, 231, 263, 296, 356, 380, 383, 441, 459, 480, 551, 608, 675, 677, 750, 766, 836, 892, 921, 979, 987, 1008, 1009, 1031, 1092, 1107, 1138, 1162, 1176, 1194, 1232, 1237, 1247, 1257, 1291, 1361, 1389, 1423, 1443, 1482, 1502, 1506, 1520, 1532, 1614, 1646, 2287, 3002, 3013, 3056, 3077, 3156, 3177, 3179, 3195, 3228, 3769
Zero-point energy: 113.6 kcal/mol
Entropy at 298.15 K (vibrations below 60 cm^-1 counted as 60): 461.5 J/(mol K)
Rotational constants (GHz): 1.429, 0.503, 0.459

CC(=O)N/C(=C\C[C@H]1CCCN1C(F)(F)F)c1cn[nH]c1, C13H17F3N4O

38
CC(=O)N/C(=C\C[C@H]1CCCN1C(F)(F)F)c1cn[nH]c1 C13H17F3N4O
H -1.198 1.056 -2.682
C -2.499 0.352 1.042
H -3.174 0.379 -1.048
C -0.167 3.086 0.830
H -1.985 -0.590 0.859
F -1.059 4.094 0.956
H 3.810 0.186 1.678
F 0.548 3.078 1.959
C 1.125 -3.177 0.602
H -0.062 -3.487 -2.425
C 3.520 0.650 0.736
H 0.292 1.417 -1.828
C -1.490 1.722 -0.681
N 0.575 -4.672 -0.777
H -1.674 2.723 -1.075
C 0.497 -1.060 -0.739
C -0.517 -0.523 -1.439
C 0.645 -2.500 -0.541
O 3.334 -1.256 -0.698
H -3.385 0.157 1.641
H 2.928 1.537 0.953
H 1.505 -2.752 1.515
H -0.925 0.875 2.477
H -2.123 2.149 2.182
N -0.734 1.832 0.602
C -2.812 1.056 -0.276
H 0.473 -5.604 -1.131
H 1.013 0.628 0.312
H -1.271 -1.204 -1.813
C 0.307 -3.512 -1.415
F 0.643 3.430 -0.175
H 4.426 0.930 0.206
C 2.772 -0.370 -0.089
H -3.573 1.820 -0.114
C -1.560 1.332 1.722
N 1.076 -4.495 0.458
N 1.407 -0.224 -0.060
C -0.685 0.941 -1.725

Vibrational wavenumbers, cm⁻¹: 21, 36, 45, 48, 51, 64, 70, 74, 81, 114, 130, 177, 205, 224, 241, 271, 316, 327, 349, 371, 402, 443, 470, 499, 520, 539, 569, 594, 608, 630, 644, 648, 664, 687, 701, 737, 748, 788, 813, 839, 855, 878, 900, 926, 938, 947, 958, 970, 993, 1012, 1022, 1033, 1054, 1058, 1067, 1096, 1123, 1144, 1155, 1160, 1173, 1200, 1221, 1240, 1258, 1261, 1279, 1288, 1322, 1325, 1336, 1343, 1364, 1373, 1376, 1396, 1400, 1406, 1413, 1432, 1477, 1486, 1495, 1496, 1501, 1504, 1526, 1532, 1615, 1706, 1766, 3029, 3037, 3053, 3054, 3066, 3076, 3089, 3115, 3117, 3130, 3135, 3159, 3170, 3254, 3268, 3543, 3690
Zero-point energy: 190.9 kcal/mol
Entropy at 298.15 K (vibrations below 60 cm^-1 counted as 60): 619.7 J/(mol K)
Rotational constants (GHz): 0.513, 0.205, 0.172

CC(C)(C)[C@@H]1CC[C@H](F)CC1, C10H19F

30
CC(C)(C)[C@@H]1CC[C@H](F)CC1 C10H19F
C -0.269 0.924 -1.085
H -0.077 2.127 1.438
H 1.001 0.930 2.163
C -2.272 0.497 1.144
H 2.752 -1.536 -1.389
H -2.841 -0.257 0.597
C -0.213 -0.248 -0.101
C 0.213 0.517 -2.475
H 0.241 -1.469 2.430
H 1.925 -0.391 -3.427
C -0.044 1.195 2.002
H 0.363 1.736 -0.720
C 1.607 -0.068 -2.435
H -1.282 1.315 -1.165
H -1.309 -0.989 3.106
H -0.456 -0.240 -2.894
C -0.776 -1.175 2.173
H 1.886 -0.002 0.338
C -0.808 0.076 1.292
F 2.497 0.946 -2.054
H 1.116 -2.031 -1.806
H -1.259 -2.017 1.673
H -0.841 -1.052 -0.514
H -2.728 0.614 2.128
H -2.374 1.447 0.622
H 0.202 1.372 -3.152
C 1.224 -0.778 -0.052
H 1.299 -1.632 0.619
H -0.491 1.383 2.979
C 1.717 -1.196 -1.434

Vibrational wavenumbers, cm⁻¹: 22, 80, 178, 190, 200, 254, 261, 273, 286, 337, 354, 377, 389, 398, 443, 474, 497, 527, 683, 773, 784, 842, 848, 931, 939, 941, 949, 952, 957, 974, 1029, 1037, 1057, 1065, 1093, 1106, 1144, 1188, 1212, 1214, 1265, 1268, 1282, 1315, 1335, 1339, 1379, 1383, 1386, 1397, 1398, 1405, 1406, 1415, 1430, 1475, 1486, 1487, 1492, 1492, 1498, 1506, 1514, 1518, 1528, 2965, 3025, 3027, 3030, 3033, 3034, 3047, 3050, 3069, 3088, 3091, 3095, 3098, 3098, 3101, 3106, 3116, 3118, 3119
Zero-point energy: 172.9 kcal/mol
Entropy at 298.15 K (vibrations below 60 cm^-1 counted as 60): 435.6 J/(mol K)
Rotational constants (GHz): 1.993, 0.671, 0.627